Enthalpies of isomers, computed (gas phase, 298.15 K, machine-learned potential, ±0.9 kJ/mol)

**C12H20**

isomer: relative enthalpy (kJ/mol)
C=C(/C=C\C(C)(C)C)C1CCC1: 30.1
C=C(/C=C/C(C)(C)C)C1CCC1: 0.0

**C5H9NO**

C=C/C=N\CCO: 12.1
C=C/C=N/CCO: 0.0

**C11H13NO2**

C=C[C@@H](N/C=C\c1ccco1)C(C)=O: 1.3
C=C[C@@H](N/C=C/c1ccco1)C(C)=O: 0.0